## Bond lengths and angles (calculated, gas phase, atoms numbered as in the SMILES, hydrogens last)

### C1C[C@H]2CSCS[C@H]2CN1

bond: length (Å)
C1-C2: 1.527
C2-C3: 1.524
C3-C4: 1.527
C4-S5: 1.806
S5-C6: 1.798
C6-S7: 1.801
S7-C8: 1.818
C8-C9: 1.534
C9-N10: 1.453
N10-C1: 1.459
C8-C3: 1.533

angle: value (degrees)
C2-C1-N10: 113.8
C1-C2-C3: 110.4
C2-C3-C4: 113.6
C2-C3-C8: 111.3
C4-C3-C8: 113.4
C3-C4-S5: 115.4
C4-S5-C6: 97.3
S5-C6-S7: 114.4
C6-S7-C8: 99.4
S7-C8-C9: 107.1
S7-C8-C3: 114.5
C9-C8-C3: 109.6
C8-C9-N10: 114.6
C9-N10-C1: 111.7

### C1C[C@H]2CSCS[C@@H]2CN1

bond: length (Å)
C1-C2: 1.525
C2-C3: 1.531
C3-C4: 1.525
C4-S5: 1.803
S5-C6: 1.799
C6-S7: 1.800
S7-C8: 1.812
C8-C9: 1.532
C9-N10: 1.454
N10-C1: 1.458
C8-C3: 1.529

angle: value (degrees)
C2-C1-N10: 113.4
C1-C2-C3: 111.6
C2-C3-C4: 109.3
C2-C3-C8: 109.1
C4-C3-C8: 112.7
C3-C4-S5: 115.2
C4-S5-C6: 97.9
S5-C6-S7: 114.5
C6-S7-C8: 99.0
S7-C8-C9: 106.8
S7-C8-C3: 113.7
C9-C8-C3: 110.8
C8-C9-N10: 113.8
C9-N10-C1: 111.6